## Computed electron affinities of radicals (gas phase, 298.15 K, from a machine-learned potential, ±0.5 kcal/mol)

{"radical": "[NH]C1CC1C=CBr", "anion": "[NH-]C1CC1C=CBr", "electron_affinity_kcal_per_mol": 26.3}
{"radical": "N[N]c1scnc1O", "anion": "N[N-]c1scnc1O", "electron_affinity_kcal_per_mol": 27.9}
{"radical": "NNc1scnc1[O]", "anion": "NNc1scnc1[O-]", "electron_affinity_kcal_per_mol": 46.9}
{"radical": "C#CS([CH2])=O", "anion": "C#CS([CH2-])=O", "electron_affinity_kcal_per_mol": 48.8}
{"radical": "[C]#CCC(C)C(C)C", "anion": "[C-]#CCC(C)C(C)C", "electron_affinity_kcal_per_mol": 67.9}
{"radical": "[O]C(=NO)n1ncnn1", "anion": "[O-]C(=NO)n1ncnn1", "electron_affinity_kcal_per_mol": 79.4}
{"radical": "[C]#CS(C)=O", "anion": "[C-]#CS(C)=O", "electron_affinity_kcal_per_mol": 84.4}